**Computed enthalpies of isomers (isolated molecules, 298.15 K)**

C14H15BrCl2O4S (±0.3 kcal/mol):

isomer: relative enthalpy (kcal/mol)
O=S(=O)([C@@H]1CCOC1)[C@@H]1c2c(Cl)cc(O)cc2[C@H](Cl)C[C@H]1Br: 0.0
O=S(=O)([C@@H]1CCOC1)[C@@H]1c2c(Cl)cc(O)cc2[C@@H](Cl)C[C@@H]1Br: 2.9
O=S(=O)([C@@H]1CCOC1)[C@@H]1c2c(Cl)cc(O)cc2[C@H](Cl)C[C@@H]1Br: 4.7
O=S(=O)([C@@H]1CCOC1)[C@H]1c2c(Cl)cc(O)cc2[C@@H](Cl)C[C@@H]1Br: 0.3

C7H12O2 (±0.19 kcal/mol):

C=C[C@@H](CO)C[C@H]1CO1: 0.8
C=C[C@@H](CO)C[C@@H]1CO1: 0.0

C8H14O2 (±0.5 kcal/mol):

COC(=O)[C@@H]1CC[C@H](C)C1: 0.0
C=CCCC(=O)C[C@@H](C)O: 20.7
O=CC1(CCO)CCCC1: 16.4
C1CC[C@@H]2CO[C@H]2COC1: 47.0